Calculated effects of one substituent (isolated molecules, 298.15 K, machine-learned potential, ±3 kJ/mol)

**Bond dissociation enthalpy**

substituent,molecule,product,bond dissociation enthalpy (kJ/mol)
methylthio,CSc1cccc(OCc2ccccc2)c1,CSc1cccc([O])c1 + [CH2]c1ccccc1,224
dimethylamino,CN(C)c1cccc(OCc2ccccc2)c1,CN(C)c1cccc([O])c1 + [CH2]c1ccccc1,225
tert-butyl,CC(C)(C)c1cccc(OCc2ccccc2)c1,CC(C)(C)c1cccc([O])c1 + [CH2]c1ccccc1,227
mercapto,Sc1cccc(OCc2ccccc2)c1,[O]c1cccc(S)c1 + [CH2]c1ccccc1,229
fluoro,Fc1cccc(OCc2ccccc2)c1,[O]c1cccc(F)c1 + [CH2]c1ccccc1,231
ethynyl,C#Cc1cccc(OCc2ccccc2)c1,C#Cc1cccc([O])c1 + [CH2]c1ccccc1,232
bromo,Brc1cccc(OCc2ccccc2)c1,[O]c1cccc(Br)c1 + [CH2]c1ccccc1,232
carboxy,O=C(O)c1cccc(OCc2ccccc2)c1,[O]c1cccc(C(=O)O)c1 + [CH2]c1ccccc1,235
formyl,O=Cc1cccc(OCc2ccccc2)c1,[O]c1cccc(C=O)c1 + [CH2]c1ccccc1,235
cyano,N#Cc1cccc(OCc2ccccc2)c1,N#Cc1cccc([O])c1 + [CH2]c1ccccc1,240
nitro,O=[N+]([O-])c1cccc(OCc2ccccc2)c1,[O]c1cccc([N+](=O)[O-])c1 + [CH2]c1ccccc1,242
methylsulfonyl,CS(=O)(=O)c1cccc(OCc2ccccc2)c1,CS(=O)(=O)c1cccc([O])c1 + [CH2]c1ccccc1,243

**Proton affinity**

substituent,molecule,product,proton affinity (kJ/mol)
trifluoromethyl,O=C(NCS)NCC(F)(F)F,[OH+]=C(NCS)NCC(F)(F)F,875
formyl,O=CCNC(=O)NCS,O=CCNC(=[OH+])NCS,896
ethynyl,C#CCNC(=O)NCS,C#CCNC(=[OH+])NCS,896
carboxy,O=C(O)CNC(=O)NCS,O=C(O)CNC(=[OH+])NCS,903
methylthio,CSCNC(=O)NCS,CSCNC(=[OH+])NCS,911
vinyl,C=CCNC(=O)NCS,C=CCNC(=[OH+])NCS,913
cyclopropyl,O=C(NCS)NCC1CC1,[OH+]=C(NCS)NCC1CC1,914
acetoxy,CC(=O)OCNC(=O)NCS,CC(=O)OCNC(=[OH+])NCS,915
amino,NCNC(=O)NCS,NCNC(=[OH+])NCS,940
acetamido,CC(=O)NCNC(=O)NCS,CC(=O)NCNC(=[OH+])NCS,941
benzyl,O=C(NCS)NCCc1ccccc1,[OH+]=C(NCS)NCCc1ccccc1,943
aminomethyl,NCCNC(=O)NCS,NCCNC(=[OH+])NCS,949

substituent,molecule,product,proton affinity (kJ/mol)
fluoro,O=C(NCF)NCCc1ccccc1,[OH+]=C(NCF)NCCc1ccccc1,900
ethynyl,C#CCNC(=O)NCCc1ccccc1,C#CCNC(=[OH+])NCCc1ccccc1,926
hydroxy,O=C(NCO)NCCc1ccccc1,OCNC(=[OH+])NCCc1ccccc1,933
methoxy,COCNC(=O)NCCc1ccccc1,COCNC(=[OH+])NCCc1ccccc1,940
acetoxy,CC(=O)OCNC(=O)NCCc1ccccc1,CC(=O)OCNC(=[OH+])NCCc1ccccc1,941
methylthio,CSCNC(=O)NCCc1ccccc1,CSCNC(=[OH+])NCCc1ccccc1,943
mercapto,O=C(NCS)NCCc1ccccc1,[OH+]=C(NCS)NCCc1ccccc1,943
H,CNC(=O)NCCc1ccccc1,CNC(=[OH+])NCCc1ccccc1,945
acetamido,CC(=O)NCNC(=O)NCCc1ccccc1,CC(=O)NCNC(=[OH+])NCCc1ccccc1,956
amino,NCNC(=O)NCCc1ccccc1,NCNC(=[OH+])NCCc1ccccc1,958
methoxycarbonyl,COC(=O)CNC(=O)NCCc1ccccc1,COC(=O)CNC(=[OH+])NCCc1ccccc1,961
aminomethyl,NCCNC(=O)NCCc1ccccc1,NCCNC(=[OH+])NCCc1ccccc1,1014